Conformers, calculated (gas phase, atoms numbered as in the SMILES, hydrogens last, from a machine-learned potential, ±0.004 eV)

O=C(O)c1cc(Br)on1

| conformer | shape | relative energy (eV) |
| --- | --- | --- |
| 1 | O1-C2-O3-H10 180°; O1-C2-C4-C5 -1°; hydrogen bond O3-H···N9 2.13 Å | 0.000 |
| 2 | O1-C2-O3-H10 0°; O1-C2-C4-C5 0° | 0.004 |
| 3 | O1-C2-O3-H10 0°; O1-C2-C4-C5 179° | 0.056 |

CO/C=C/C(=O)Cc1ccc(Cl)cc1

| conformer | shape | relative energy (eV) |
| --- | --- | --- |
| 1 | C1-O2-C3-C4 1°; C3-C4-C5-O6 2°; C4-C5-C7-C8 -62°; C5-C7-C8-C9 -62° | 0.000 |
| 2 | C1-O2-C3-C4 1°; C3-C4-C5-O6 4°; C4-C5-C7-C8 -61°; C5-C7-C8-C9 -59° | 0.001 |
| 3 | C1-O2-C3-C4 1°; C3-C4-C5-O6 -176°; C4-C5-C7-C8 -81°; C5-C7-C8-C9 -53° | 0.014 |
| 4 | C1-O2-C3-C4 0°; C3-C4-C5-O6 -1°; C4-C5-C7-C8 -172°; C5-C7-C8-C9 -67° | 0.043 |

C=CC[C@H]1CCCO1

| conformer | shape | relative energy (eV) |
| --- | --- | --- |
| 1 | C1-C2-C3-C4 116°; C2-C3-C4-C5 -55° | 0.000 |
| 2 | C1-C2-C3-C4 124°; C2-C3-C4-C5 -60° | 0.009 |
| 3 | C1-C2-C3-C4 -116°; C2-C3-C4-C5 74° | 0.012 |
| 4 | C1-C2-C3-C4 -119°; C2-C3-C4-C5 66° | 0.014 |
| 5 | C1-C2-C3-C4 115°; C2-C3-C4-C5 63° | 0.022 |

C=C[C@H](C[C@@H](C=C)c1ccccc1)NC(C)=O

| conformer | shape | relative energy (eV) |
| --- | --- | --- |
| 1 | C1-C2-C3-C4 4°; C2-C3-C4-C5 167°; C3-C4-C5-C6 162°; C4-C5-C6-C7 6°; C4-C5-C8-C9 104° | 0.000 |
| 2 | C1-C2-C3-C4 -12°; C2-C3-C4-C5 -66°; C3-C4-C5-C6 165°; C4-C5-C6-C7 -118°; C4-C5-C8-C9 -54° | 0.009 |
| 3 | C1-C2-C3-C4 13°; C2-C3-C4-C5 70°; C3-C4-C5-C6 73°; C4-C5-C6-C7 5°; C4-C5-C8-C9 -74° | 0.016 |
| 4 | C1-C2-C3-C4 -103°; C2-C3-C4-C5 -52°; C3-C4-C5-C6 175°; C4-C5-C6-C7 4°; C4-C5-C8-C9 114° | 0.017 |
| 5 | C1-C2-C3-C4 -103°; C2-C3-C4-C5 -53°; C3-C4-C5-C6 175°; C4-C5-C6-C7 -117°; C4-C5-C8-C9 -61° | 0.020 |

C=C[C@@H](C[C@@H](C=C)NC(C)=O)c1ccccc1

| conformer | shape | relative energy (eV) |
| --- | --- | --- |
| 1 | C1-C2-C3-C4 -4°; C2-C3-C4-C5 179°; C3-C4-C5-C6 66°; C4-C5-C6-C7 -118°; C4-C5-N8-C9 75° | 0.000 |
| 2 | C1-C2-C3-C4 -6°; C2-C3-C4-C5 -170°; C3-C4-C5-C6 165°; C4-C5-C6-C7 -122°; C4-C5-N8-C9 139° | 0.008 |
| 3 | C1-C2-C3-C4 -4°; C2-C3-C4-C5 -174°; C3-C4-C5-C6 63°; C4-C5-C6-C7 -133°; C4-C5-N8-C9 155° | 0.022 |
| 4 | C1-C2-C3-C4 107°; C2-C3-C4-C5 -78°; C3-C4-C5-C6 169°; C4-C5-C6-C7 -118°; C4-C5-N8-C9 109° | 0.024 |
| 5 | C1-C2-C3-C4 115°; C2-C3-C4-C5 -178°; C3-C4-C5-C6 61°; C4-C5-C6-C7 -128°; C4-C5-N8-C9 154° | 0.029 |

NC[C@H]1CCCC[C@H]1[N+](=O)[O-]

| conformer | shape | relative energy (eV) |
| --- | --- | --- |
| 1 | H12-N1-C2-C3 164°; N1-C2-C3-C4 175°; C7-C8-N9-O10 -84°; C2 on C3 equatorial; N9 on C8 axial | 0.000 |
| 2 | H12-N1-C2-C3 -53°; N1-C2-C3-C4 176°; C7-C8-N9-O10 49°; C2 on C3 equatorial; N9 on C8 axial | 0.002 |
| 3 | H12-N1-C2-C3 75°; N1-C2-C3-C4 64°; C7-C8-N9-O10 55°; C2 on C3 equatorial; N9 on C8 axial | 0.044 |
| 4 | H12-N1-C2-C3 -48°; N1-C2-C3-C4 163°; C7-C8-N9-O10 -160°; C2 on C3 axial; N9 on C8 equatorial | 0.048 |
| 5 | H12-N1-C2-C3 153°; N1-C2-C3-C4 -51°; C7-C8-N9-O10 -141°; C2 on C3 equatorial; N9 on C8 axial; hydrogen bond N1-H···O10 2.24 Å | 0.074 |